# Proton affinities, computed (gas phase, 298.15 K, machine-learned potential, ±1.9 kJ/mol)

## Cn1ccc(O)n1

ion formed	atom	proton affinity (kJ/mol)
Cn1ccc(O)[nH+]1	N	912.1
Cn1ccc([OH2+])n1	O	743.7

## Cn1cccc1CCO

ion formed	atom	proton affinity (kJ/mol)
Cn1cccc1CC[OH2+]	O	834.5

## Cn1cnc(CO)c1

ion formed	atom	proton affinity (kJ/mol)
Cn1c[nH+]c(CO)c1	N	977.3

## Cn1cnnc1CC(c1csc(S(C)(=O)=O)c1)[Si](C)(C)C

ion formed	atom	proton affinity (kJ/mol)
Cn1c[nH+]nc1CC(c1csc(S(C)(=O)=O)c1)[Si](C)(C)C	N	985.2
Cn1cn[nH+]c1CC(c1csc(S(C)(=O)=O)c1)[Si](C)(C)C	N	981.8

## Cn1cnnc1O

ion formed	atom	proton affinity (kJ/mol)
Cn1c[nH+]nc1O	N	939.9
Cn1cn[nH+]c1O	N	924.4
Cn1cnnc1[OH2+]	O	659.2

## Cn1cnnn1

ion formed	atom	proton affinity (kJ/mol)
Cn1c[nH+]nn1	N	871.7
Cn1cn[nH+]n1	N	868.1
Cn1cnn[nH+]1	N	803.2